Computed bond strengths (gas phase, 298.15 K, some bonds left out, from a machine-learned potential, ±2 kJ/mol)

COOC(C)CNC(C)=O

bond,radicals formed,bond dissociation enthalpy (kJ/mol)
C-O,methyl radical ([CH3]) + CC(=O)NCC(C)O[O],281
O-O,methoxy radical (C[O]) + CC(=O)NCC(C)[O],164
C-O,CO[O] + C[CH]CNC(C)=O,302
C-N,[CH2]C(C)OOC + CC([NH])=O,412
C-N,COOC(C)C[NH] + acetyl radical (C[C]=O),408
C-C,COOC(C)CN[C]=O + methyl radical ([CH3]),370
C-H,[CH2]C(CNC(C)=O)OOC + hydrogen atom ([H]),429
C-H,COOC(C)[CH]NC(C)=O + hydrogen atom ([H]),392
N-H,COOC(C)C[N]C(C)=O + hydrogen atom ([H]),453
C-H,[CH2]C(=O)NCC(C)OOC + hydrogen atom ([H]),412

COOC(C)CS(C)(=O)=O

bond,radicals formed,bond dissociation enthalpy (kJ/mol)
C-O,methyl radical ([CH3]) + CC(CS(C)(=O)=O)O[O],287
O-O,methoxy radical (C[O]) + CC([O])CS(C)(=O)=O,169
C-O,CO[O] + C[CH]CS(C)(=O)=O,288
C-S,[CH2]C(C)OOC + C[S](=O)=O,309
C-S,COOC(C)C[S](=O)=O + methyl radical ([CH3]),303
C-H,[CH2]C(CS(C)(=O)=O)OOC + hydrogen atom ([H]),431
C-H,COOC(C)[CH]S(C)(=O)=O + hydrogen atom ([H]),427
C-H,[CH2]S(=O)(=O)CC(C)OOC + hydrogen atom ([H]),437

COP(=O)(OC)C(C)CC(N)=O

bond,radicals formed,bond dissociation enthalpy (kJ/mol)
C-O,methyl radical ([CH3]) + COP([O])(=O)C(C)CC(N)=O,387
O-P,methoxy radical (C[O]) + CO[P](=O)C(C)CC(N)=O,460
C-P,CO[P](=O)OC + C[CH]CC(N)=O,383
C-C,COP(=O)([CH]CC(N)=O)OC + methyl radical ([CH3]),358
C-C,C[CH]P(=O)(OC)OC + [CH2]C(N)=O,359
C-C,[CH2]C(C)P(=O)(OC)OC + N[C]=O,372
C-N,COP(=O)(OC)C(C)C[C]=O + amino radical ([NH2]),421
C-H,[CH2]OP(=O)(OC)C(C)CC(N)=O + hydrogen atom ([H]),414
C-H,COP(=O)(OC)[C](C)CC(N)=O + hydrogen atom ([H]),387
C-H,[CH2]C(CC(N)=O)P(=O)(OC)OC + hydrogen atom ([H]),426
C-H,COP(=O)(OC)C(C)[CH]C(N)=O + hydrogen atom ([H]),393
N-H,COP(=O)(OC)C(C)CC([NH])=O + hydrogen atom ([H]),473

COP(=O)(OC)C(C)CO

bond,radicals formed,bond dissociation enthalpy (kJ/mol)
C-O,methyl radical ([CH3]) + COP([O])(=O)C(C)CO,381
O-P,methoxy radical (C[O]) + CO[P](=O)C(C)CO,459
C-P,CO[P](=O)OC + C[CH]CO,388
C-C,COP(=O)([CH]CO)OC + methyl radical ([CH3]),369
C-C,C[CH]P(=O)(OC)OC + [CH2]O,364
C-O,[CH2]C(C)P(=O)(OC)OC + hydroxyl radical ([OH]),404
C-H,[CH2]OP(=O)(OC)C(C)CO + hydrogen atom ([H]),416
C-H,COP(=O)(OC)[C](C)CO + hydrogen atom ([H]),402
C-H,[CH2]C(CO)P(=O)(OC)OC + hydrogen atom ([H]),427
C-H,COP(=O)(OC)C(C)[CH]O + hydrogen atom ([H]),393
O-H,COP(=O)(OC)C(C)C[O] + hydrogen atom ([H]),451

COP(=O)(OC)OC(C)C

bond,radicals formed,bond dissociation enthalpy (kJ/mol)
C-O,methyl radical ([CH3]) + COP([O])(=O)OC(C)C,375
O-P,methoxy radical (C[O]) + CO[P](=O)OC(C)C,471
O-P,CO[P](=O)OC + CC(C)[O],481
C-O,COP([O])(=O)OC + isopropyl radical (C[CH]C),393
C-C,C[CH]OP(=O)(OC)OC + methyl radical ([CH3]),380
C-H,[CH2]OP(=O)(OC)OC(C)C + hydrogen atom ([H]),419
C-H,COP(=O)(OC)O[C](C)C + hydrogen atom ([H]),410
C-H,[CH2]C(C)OP(=O)(OC)OC + hydrogen atom ([H]),432

COP(=O)(OC)OC(C)CN(C)C

bond,radicals formed,bond dissociation enthalpy (kJ/mol)
C-O,methyl radical ([CH3]) + COP([O])(=O)OC(C)CN(C)C,324
O-P,methoxy radical (C[O]) + CO[P](=O)OC(C)CN(C)C,461
O-P,CO[P](=O)OC + CC([O])CN(C)C,470
C-O,COP([O])(=O)OC + C[CH]CN(C)C,395
C-C,COP(=O)(OC)O[CH]CN(C)C + methyl radical ([CH3]),382
C-C,C[CH]OP(=O)(OC)OC + [CH2]N(C)C,346
C-N,[CH2]C(C)OP(=O)(OC)OC + C[N]C,341
C-N,C[N]CC(C)OP(=O)(OC)OC + methyl radical ([CH3]),330
C-H,[CH2]OP(=O)(OC)OC(C)CN(C)C + hydrogen atom ([H]),416
C-H,COP(=O)(OC)O[C](C)CN(C)C + hydrogen atom ([H]),412
C-H,[CH2]C(CN(C)C)OP(=O)(OC)OC + hydrogen atom ([H]),432
C-H,COP(=O)(OC)OC(C)[CH]N(C)C + hydrogen atom ([H]),380
C-H,[CH2]N(C)CC(C)OP(=O)(OC)OC + hydrogen atom ([H]),394

COP(=O)(OC)OC(C)C[N+](=O)[O-]

bond,radicals formed,bond dissociation enthalpy (kJ/mol)
C-O,methyl radical ([CH3]) + COP([O])(=O)OC(C)C[N+](=O)[O-],385
O-P,methoxy radical (C[O]) + CO[P](=O)OC(C)C[N+](=O)[O-],477
O-P,CO[P](=O)OC + CC([O])C[N+](=O)[O-],483
C-O,COP([O])(=O)OC + C[CH]C[N+](=O)[O-],389
C-C,COP(=O)(OC)O[CH]C[N+](=O)[O-] + methyl radical ([CH3]),381
C-C,C[CH]OP(=O)(OC)OC + [CH2][N+](=O)[O-],379
C-H,[CH2]OP(=O)(OC)OC(C)C[N+](=O)[O-] + hydrogen atom ([H]),419
C-H,COP(=O)(OC)O[C](C)C[N+](=O)[O-] + hydrogen atom ([H]),404
C-H,[CH2]C(C[N+](=O)[O-])OP(=O)(OC)OC + hydrogen atom ([H]),433
C-H,COP(=O)(OC)OC(C)[CH][N+](=O)[O-] + hydrogen atom ([H]),418
C-N,[CH2]C(C)OP(=O)(OC)OC + O=[N+][O-],261

COP(=O)(OC)OC(C)Cc1ccccc1

bond,radicals formed,bond dissociation enthalpy (kJ/mol)
C-O,methyl radical ([CH3]) + COP([O])(=O)OC(C)Cc1ccccc1,382
O-P,methoxy radical (C[O]) + CO[P](=O)OC(C)Cc1ccccc1,474
O-P,CO[P](=O)OC + CC([O])Cc1ccccc1,485
C-O,COP([O])(=O)OC + C[CH]Cc1ccccc1,401
C-C,COP(=O)(OC)O[CH]Cc1ccccc1 + methyl radical ([CH3]),382
C-C,C[CH]OP(=O)(OC)OC + benzyl radical ([CH2]c1ccccc1),334
C-C,[CH2]C(C)OP(=O)(OC)OC + phenyl radical ([c]1ccccc1),442
C-H,[CH2]OP(=O)(OC)OC(C)Cc1ccccc1 + hydrogen atom ([H]),418
C-H,COP(=O)(OC)O[C](C)Cc1ccccc1 + hydrogen atom ([H]),411
C-H,[CH2]C(Cc1ccccc1)OP(=O)(OC)OC + hydrogen atom ([H]),432
C-H,COP(=O)(OC)OC(C)[CH]c1ccccc1 + hydrogen atom ([H]),379
C-H,COP(=O)(OC)OC(C)Cc1[c]cccc1 + hydrogen atom ([H]),471
C-H,COP(=O)(OC)OC(C)Cc1c[c]ccc1 + hydrogen atom ([H]),471
C-H,COP(=O)(OC)OC(C)Cc1cc[c]cc1 + hydrogen atom ([H]),473